Distorted molecules, calculated positions (Å), displacements from the relaxed shape (Å), forces (kcal/mol/Å, ±0.2) and work on the way back, half of force times distance (kcal/mol). Atoms in the order of the SMILES, hydrogens last

C=C(CO/C=C\C(C)C)OC(C)=O:

atom,x (Å),y (Å),z (Å),dx (Å),dy (Å),dz (Å),Fx (kcal/mol/Å),Fy (kcal/mol/Å),Fz (kcal/mol/Å),work (kcal/mol)
C1,-2.567,2.318,1.118,0.000,0.000,0.000,1.7,-2.1,2.0,0.0
C2,-1.343,1.991,0.723,0.000,0.000,0.000,2.8,6.4,-3.8,0.0
C3,-0.746,2.339,-0.611,0.000,0.000,0.000,1.7,0.7,0.0,0.0
O4,-0.098,1.223,-1.195,0.000,0.000,0.000,-0.7,-0.8,-0.1,0.0
C5,-0.959,0.231,-1.584,0.000,0.000,0.000,0.6,0.1,0.1,0.0
C6,-0.620,-1.055,-1.538,0.000,0.000,0.000,-0.3,0.0,-0.1,0.0
C7,0.669,-1.592,-0.996,0.000,0.000,0.000,0.2,1.0,0.3,0.0
C8,1.482,-2.267,-2.097,0.000,0.000,0.000,0.0,0.0,-0.6,0.0
C9,0.393,-2.567,0.147,0.000,0.000,0.000,0.2,-0.8,-0.4,0.0
O10,-0.579,1.167,1.543,0.000,0.000,0.000,-33.0,-32.3,3.9,0.0
C11,0.647,1.451,1.861,-0.043,-0.108,0.027,60.1,188.5,-54.3,12.2
C12,1.424,0.460,2.534,0.000,0.000,0.000,8.0,-38.3,18.6,0.0
O13,1.127,2.644,1.567,0.000,0.000,0.000,-41.8,-115.8,30.5,0.0
H14,-3.217,2.865,0.454,0.000,0.000,0.000,0.8,-0.1,-0.1,0.0
H15,-2.926,2.046,2.099,0.000,0.000,0.000,-0.1,0.2,0.0,0.0
H16,0.017,3.102,-0.505,0.000,0.000,0.000,0.1,-0.4,1.1,0.0
H17,-1.545,2.710,-1.259,0.000,0.000,0.000,-0.5,-0.6,0.4,0.0
H18,-1.916,0.571,-1.965,0.000,0.000,0.000,-0.1,0.0,-0.1,0.0
H19,-1.339,-1.766,-1.928,0.000,0.000,0.000,0.0,-0.2,0.0,0.0
H20,1.246,-0.747,-0.610,0.000,0.000,0.000,-0.1,-0.3,-0.3,0.0
H21,1.718,-1.566,-2.896,0.000,0.000,0.000,-0.1,-0.2,0.3,0.0
H22,0.922,-3.098,-2.530,0.000,0.000,0.000,0.0,0.0,0.0,0.0
H23,2.417,-2.664,-1.701,0.000,0.000,0.000,0.2,0.0,0.1,0.0
H24,1.325,-2.956,0.558,0.000,0.000,0.000,-0.1,0.0,0.2,0.0
H25,-0.169,-2.085,0.947,0.000,0.000,0.000,-0.2,0.0,0.2,0.0
H26,-0.193,-3.416,-0.211,0.000,0.000,0.000,0.1,0.4,0.2,0.0
H27,2.403,0.815,2.835,0.000,0.000,0.000,-3.9,4.4,-3.2,0.0
H28,0.856,0.130,3.402,0.000,0.000,0.000,2.6,-5.3,2.8,0.0
H29,1.523,-0.392,1.863,0.000,0.000,0.000,2.0,-4.5,2.2,0.0

Sum of the work: 12.2 kcal/mol. Energy above the relaxed shape: 13.3 kcal/mol

Nc1ccc([C@H](NCCO)C(=O)O)cc1:

atom,x (Å),y (Å),z (Å),dx (Å),dy (Å),dz (Å),Fx (kcal/mol/Å),Fy (kcal/mol/Å),Fz (kcal/mol/Å),work (kcal/mol)
N1,-2.957,-2.855,1.564,-0.005,0.072,-0.011,-26.6,-86.7,37.5,3.3
C2,-2.146,-1.892,1.127,-0.016,0.020,0.039,29.6,56.8,-75.4,1.1
C3,-2.068,-1.618,-0.307,-0.031,0.045,-0.025,33.9,12.1,54.3,0.9
C4,-1.197,-0.622,-0.796,0.067,-0.011,-0.042,-45.8,-34.0,111.8,3.7
C5,-0.582,0.204,0.122,-0.016,-0.012,0.003,-0.4,-19.6,26.9,-0.2
C6,0.251,1.277,-0.401,-0.058,-0.065,0.004,62.8,53.9,-7.6,3.6
N7,1.745,1.228,-0.062,0.019,-0.012,0.024,-48.7,-58.1,-112.4,1.5
C8,2.295,-0.135,-0.366,-0.040,-0.080,-0.001,131.4,143.8,-11.5,8.4
C9,2.581,-0.218,-1.843,0.033,-0.022,0.019,-54.2,-25.7,-38.1,1.0
O10,3.264,0.907,-2.352,0.004,-0.004,0.020,-4.0,-8.8,9.5,-0.1
C11,-0.228,2.599,0.187,-0.035,-0.044,0.004,52.0,66.9,86.5,2.2
O12,0.261,3.189,1.261,0.022,0.040,0.075,-56.2,-70.7,-113.8,6.3
O13,-1.196,3.161,-0.543,0.021,0.009,-0.024,5.4,-14.1,7.0,0.1
C14,-0.679,-0.020,1.545,-0.017,0.013,0.056,-30.5,-32.6,-93.7,2.6
C15,-1.445,-1.051,2.009,-0.012,0.029,0.039,-6.8,-19.2,-13.4,0.5
H16,-2.714,-3.294,2.491,-0.021,-0.018,0.009,-9.0,21.7,-34.2,0.3
H17,-3.108,-3.614,0.877,0.010,0.063,-0.048,0.3,19.4,16.6,-0.2
H18,-2.556,-2.215,-1.023,0.019,0.080,-0.046,-17.3,-19.5,-10.6,0.7
H19,-1.192,-0.505,-1.787,0.012,-0.072,0.033,11.6,18.1,-84.1,2.0
H20,0.233,1.347,-1.527,0.052,-0.046,-0.040,-9.9,-1.9,28.3,0.8
H21,1.881,1.499,0.824,0.010,-0.030,-0.048,12.4,24.1,93.3,2.5
H22,1.808,-0.886,-0.010,0.065,0.014,-0.017,-78.1,-105.6,46.8,3.7
H23,3.320,-0.099,0.176,0.015,-0.031,0.044,-33.0,-6.6,-18.7,0.6
H24,1.503,-0.337,-2.373,-0.078,-0.039,-0.004,49.0,7.1,18.6,2.1
H25,3.107,-1.177,-2.105,-0.019,-0.083,-0.031,-4.7,26.3,6.3,1.1
H26,2.957,1.652,-1.810,-0.014,-0.010,0.028,1.3,-6.3,-1.1,0.0
H27,-1.517,3.907,-0.036,-0.002,-0.030,0.005,-1.7,11.1,4.2,0.2
H28,-0.129,0.569,2.148,0.003,-0.033,-0.039,37.0,44.2,48.4,1.6
H29,-1.487,-1.325,3.036,0.016,-0.073,0.000,0.4,3.6,18.6,0.1

Sum of the work: 50.2 kcal/mol. Energy above the relaxed shape: 50.2 kcal/mol

CS[C@H](C=O)/C=C/C#N:

atom,x (Å),y (Å),z (Å),dx (Å),dy (Å),dz (Å),Fx (kcal/mol/Å),Fy (kcal/mol/Å),Fz (kcal/mol/Å),work (kcal/mol)
C1,0.944,-0.279,1.872,0.000,0.000,0.000,3.6,0.3,14.5,0.0
S2,-0.851,-0.147,1.921,0.000,0.000,0.000,16.3,0.0,-3.5,0.0
C3,-1.018,-0.304,0.137,0.217,-0.017,0.003,-180.4,13.3,33.8,19.6
C4,-0.875,-1.710,-0.201,0.000,0.000,0.000,39.0,-13.2,-5.0,0.0
O5,0.147,-2.064,-0.740,0.000,0.000,0.000,6.2,-22.2,-12.5,0.0
C6,-0.628,0.836,-0.633,0.000,0.000,0.000,45.9,14.0,-21.1,0.0
C7,0.430,0.762,-1.452,0.000,0.000,0.000,2.4,11.9,-8.1,0.0
C8,0.922,1.936,-2.105,0.000,0.000,0.000,-1.4,-1.6,-4.5,0.0
N9,1.330,2.879,-2.638,0.000,0.000,0.000,0.6,1.0,0.4,0.0
H10,1.268,-0.233,2.909,0.000,0.000,0.000,3.7,-0.2,-0.4,0.0
H11,1.379,0.548,1.320,0.000,0.000,0.000,-0.7,0.6,0.1,0.0
H12,1.256,-1.226,1.438,0.000,0.000,0.000,-0.7,-0.3,-0.1,0.0
H13,-2.323,-0.199,0.121,0.000,0.000,0.000,71.1,-6.6,1.2,0.0
H14,-1.608,-2.446,0.166,0.000,0.000,0.000,-3.4,8.1,-1.0,0.0
H15,-1.092,1.800,-0.463,0.000,0.000,0.000,-3.5,-4.9,4.4,0.0
H16,0.937,-0.169,-1.648,0.000,0.000,0.000,1.2,-0.2,2.0,0.0

Sum of the work: 19.6 kcal/mol. Energy above the relaxed shape: 22.6 kcal/mol

C#CCCCCCF:

atom,x (Å),y (Å),z (Å),dx (Å),dy (Å),dz (Å),Fx (kcal/mol/Å),Fy (kcal/mol/Å),Fz (kcal/mol/Å),work (kcal/mol)
C1,2.835,1.452,-1.405,-0.051,0.031,-0.013,302.0,-99.1,-216.7,7.8
C2,2.019,1.753,-0.703,0.096,0.000,0.044,-224.8,74.2,178.8,6.9
C3,0.819,2.085,0.096,0.062,-0.040,0.044,-57.2,61.0,-60.6,4.3
C4,0.164,1.045,0.912,-0.004,0.103,0.089,103.7,-83.0,-73.4,7.7
C5,-0.454,0.041,0.031,-0.074,0.186,0.121,87.6,-173.6,-69.0,23.6
C6,-0.899,-1.382,0.622,0.048,-0.060,-0.069,-76.7,90.2,82.1,7.4
C7,-1.524,-2.428,-0.195,0.011,-0.040,0.002,-24.7,-13.4,-30.0,-0.1
F8,-2.604,-1.930,-1.074,0.017,-0.058,-0.176,37.5,-16.8,38.5,2.6
H9,3.915,1.135,-2.044,0.181,-0.007,-0.078,-98.3,27.9,53.6,11.1
H10,0.880,2.934,0.751,-0.164,0.019,0.005,24.9,14.8,2.6,1.9
H11,-0.090,2.530,-0.656,-0.084,-0.015,-0.048,58.3,-29.1,33.8,3.0
H12,-0.641,1.363,1.316,-0.011,0.049,-0.153,-108.6,71.6,95.7,5.0
H13,0.932,0.572,1.527,-0.007,0.048,0.051,-12.9,1.0,12.1,-0.4
H14,-1.186,0.246,-0.695,-0.024,-0.031,0.029,-26.0,29.1,-9.5,0.3
H15,0.364,-0.524,-0.669,-0.049,-0.029,0.085,-22.0,49.9,19.7,-0.7
H16,-1.778,-0.966,1.302,-0.060,0.014,-0.084,30.6,-30.7,-12.6,0.6
H17,-0.245,-1.923,1.318,-0.087,-0.138,0.027,8.8,13.6,-6.8,1.4
H18,-0.752,-2.803,-0.879,0.060,-0.069,0.057,-12.5,-11.3,-1.0,0.0
H19,-1.943,-3.217,0.531,-0.045,0.020,0.152,10.4,23.7,-37.1,2.8

Sum of the work: 85.3 kcal/mol. Energy above the relaxed shape: 91.0 kcal/mol

C=C[C@H](OC(=O)C[C@H]1CO1)OC(F)(F)F:

atom,x (Å),y (Å),z (Å),dx (Å),dy (Å),dz (Å),Fx (kcal/mol/Å),Fy (kcal/mol/Å),Fz (kcal/mol/Å),work (kcal/mol)
C1,3.116,-1.050,-1.108,-0.022,-0.034,-0.009,1.2,-6.6,34.0,0.1
C2,2.134,-1.582,-0.337,-0.049,0.007,0.036,49.4,16.4,-23.8,1.6
C3,0.722,-1.381,-0.670,-0.023,0.053,0.049,25.7,-28.6,-89.3,3.2
O4,0.132,-0.651,0.305,0.052,0.057,-0.005,-4.7,-75.0,49.9,2.4
C5,-0.405,0.436,-0.021,-0.027,-0.088,0.001,-3.8,167.2,-90.8,7.4
O6,-0.194,1.072,-1.098,0.004,0.026,-0.009,-18.1,-55.9,59.6,1.0
C7,-1.146,1.127,1.068,0.016,0.010,-0.049,-26.5,-92.2,66.2,2.3
C8,-1.164,2.530,1.106,-0.002,-0.085,0.039,2.1,146.4,-36.9,6.9
C9,-1.289,3.459,2.304,-0.004,0.066,0.008,78.2,-191.9,0.2,6.5
O10,-0.002,3.265,1.671,0.016,0.023,0.024,-26.4,-11.3,-15.3,0.5
O11,0.200,-2.727,-0.785,0.043,-0.001,-0.043,-37.2,-6.3,5.6,0.9
C12,-0.913,-2.929,-1.561,-0.018,-0.061,0.008,32.6,61.8,-49.7,2.4
F13,-1.865,-2.009,-1.371,0.001,-0.026,-0.046,-3.1,-6.9,20.3,0.4
F14,-0.608,-2.717,-2.907,-0.056,-0.002,-0.057,4.1,-14.8,28.8,0.9
F15,-1.382,-4.117,-1.449,-0.001,-0.034,-0.041,-2.2,-17.7,13.0,0.0
H16,2.917,-0.470,-1.980,0.020,-0.038,-0.003,-9.1,5.5,-10.9,0.2
H17,4.181,-1.056,-0.815,0.002,0.058,0.018,-18.2,-9.6,-2.3,0.3
H18,2.381,-2.157,0.535,-0.018,0.014,0.023,-2.1,-1.7,7.4,-0.1
H19,0.623,-0.877,-1.687,0.018,0.046,-0.019,-0.9,-11.5,33.3,0.6
H20,-2.201,0.735,1.047,-0.020,0.003,0.016,17.7,7.1,-1.4,0.2
H21,-0.756,0.783,2.065,-0.002,0.016,0.002,-5.0,-2.3,-19.6,0.0
H22,-1.502,3.016,0.128,-0.021,-0.043,-0.005,13.9,-14.9,32.1,-0.1
H23,-1.680,4.338,2.264,0.019,-0.054,0.005,-55.9,119.4,-7.4,3.8
H24,-1.274,2.846,3.225,0.102,-0.028,-0.017,-11.9,23.8,-3.1,0.9

Sum of the work: 42.2 kcal/mol. Energy above the relaxed shape: 40.8 kcal/mol